**Isomers, calculated (isolated molecules, 298.15 K, ±0.014 eV)**

C6H7F6NO2:

isomer: relative enthalpy (eV)
- CN(/C=C/OC(F)(F)F)COC(F)(F)F: 0.000
- CN(/C=C\OC(F)(F)F)COC(F)(F)F: 0.041

C3H5BrN2O2S:

- O=C(O)CNC(=S)NBr: 0.000
- CC(=O)ONC(=S)NBr: 1.962